# Electron affinities of radicals (computed, gas phase, 298.15 K, ±2 kJ/mol)

radical,anion,electron affinity (kJ/mol)
[NH]C=CC=CN,[NH-]C=CC=CN,109
CN(C)C=C[CH]C(=O)O,CN(C)C=C[CH-]C(=O)O,129
CSC1=Nc2ccc(Cc3ccccc3)cc2[N]1,CSc1nc2ccc(Cc3ccccc3)cc2[n-]1,293
C1CC2=C1[N]N=N2,C1Cc2[n-]nnc21,307
[C]#Cc1cc(C=C)ccn1,[C-]#Cc1cc(C=C)ccn1,328